# Conformers, calculated (isolated molecules, atoms numbered as in the SMILES, hydrogens last, ±0.4 kJ/mol)

## C[C@@]12CC[C@]1(O)CO[C@@]2(Cl)Sc1cccc2ccncc12

| conformer | shape | relative energy (kJ/mol) |
| --- | --- | --- |
| 1 | C4-C5-O6-H29 174°; O8-C9-S11-C12 -57°; C9-S11-C12-C13 81° | 0.00 |
| 2 | C4-C5-O6-H29 174°; O8-C9-S11-C12 -50°; C9-S11-C12-C13 -83° | 1.16 |
| 3 | C4-C5-O6-H29 39°; O8-C9-S11-C12 -59°; C9-S11-C12-C13 81° | 3.05 |
| 4 | C4-C5-O6-H29 38°; O8-C9-S11-C12 -49°; C9-S11-C12-C13 -83° | 4.13 |

## CCc1cocc1C(=O)OC

| conformer | shape | relative energy (kJ/mol) |
| --- | --- | --- |
| 1 | C1-C2-C3-C4 106°; C6-C7-C8-O9 177°; C7-C8-O10-C11 180° | 0.00 |
| 2 | C1-C2-C3-C4 0°; C6-C7-C8-O9 -179°; C7-C8-O10-C11 180° | 0.67 |
| 3 | C1-C2-C3-C4 0°; C6-C7-C8-O9 0°; C7-C8-O10-C11 -180° | 3.60 |
| 4 | C1-C2-C3-C4 103°; C6-C7-C8-O9 -1°; C7-C8-O10-C11 -179° | 3.68 |

## CC(=O)NC(C)(C)c1ccc[nH]1

| conformer | shape | relative energy (kJ/mol) |
| --- | --- | --- |
| 1 | C1-C2-N4-C5 -178°; C2-N4-C5-C6 56°; N4-C5-C8-C9 -122°; hydrogen bond N12-H···O3 1.94 Å | 0.00 |
| 2 | C1-C2-N4-C5 176°; C2-N4-C5-C6 -61°; N4-C5-C8-C9 115° | 16.21 |

## C=C[C@@H](CC(=O)O)O/C=C/CC#N

| conformer | shape | relative energy (kJ/mol) |
| --- | --- | --- |
| 1 | C1-C2-C3-C4 111°; C2-C3-C4-C5 -173°; C3-C4-C5-O6 46°; C4-C5-O7-H20 174°; C2-C3-O8-C9 164°; hydrogen bond O7-H···N13 2.29 Å | 0.00 |
| 2 | C1-C2-C3-C4 111°; C2-C3-C4-C5 -173°; C3-C4-C5-O6 28°; C4-C5-O7-H20 -178°; C2-C3-O8-C9 78° | 0.09 |
| 3 | C1-C2-C3-C4 124°; C2-C3-C4-C5 -173°; C3-C4-C5-O6 30°; C4-C5-O7-H20 -178°; C2-C3-O8-C9 72° | 0.44 |
| 4 | C1-C2-C3-C4 115°; C2-C3-C4-C5 -74°; C3-C4-C5-O6 -24°; C4-C5-O7-H20 177°; C2-C3-O8-C9 67° | 1.98 |

## C=C[C@@H](CC(=O)O)O/C=C\CC#N

| conformer | shape | relative energy (kJ/mol) |
| --- | --- | --- |
| 1 | C1-C2-C3-C4 -112°; C2-C3-C4-C5 173°; C3-C4-C5-O6 -120°; C4-C5-O7-H20 -168°; C2-C3-O8-C9 84°; hydrogen bond O7-H···N13 2.22 Å | 0.00 |
| 2 | C1-C2-C3-C4 119°; C2-C3-C4-C5 178°; C3-C4-C5-O6 56°; C4-C5-O7-H20 166°; C2-C3-O8-C9 86° | 1.14 |
| 3 | C1-C2-C3-C4 120°; C2-C3-C4-C5 -174°; C3-C4-C5-O6 33°; C4-C5-O7-H20 -178°; C2-C3-O8-C9 72° | 5.01 |
| 4 | C1-C2-C3-C4 119°; C2-C3-C4-C5 -173°; C3-C4-C5-O6 27°; C4-C5-O7-H20 -177°; C2-C3-O8-C9 72° | 5.11 |
| 5 | C1-C2-C3-C4 110°; C2-C3-C4-C5 -73°; C3-C4-C5-O6 -27°; C4-C5-O7-H20 177°; C2-C3-O8-C9 67° | 6.47 |

## C=C/C=C(/OC(F)(F)F)C(=O)CF

| conformer | shape | relative energy (kJ/mol) |
| --- | --- | --- |
| 1 | C1-C2-C3-C4 -180°; C3-C4-O5-C6 -80°; C4-O5-C6-F7 68°; C3-C4-C10-O11 8°; C4-C10-C12-F13 176° | 0.00 |
| 2 | C1-C2-C3-C4 -180°; C3-C4-O5-C6 -2°; C4-O5-C6-F7 -179°; C3-C4-C10-O11 -5°; C4-C10-C12-F13 -178° | 3.59 |
| 3 | C1-C2-C3-C4 179°; C3-C4-O5-C6 91°; C4-O5-C6-F7 56°; C3-C4-C10-O11 -25°; C4-C10-C12-F13 -47° | 4.76 |
| 4 | C1-C2-C3-C4 -179°; C3-C4-O5-C6 -49°; C4-O5-C6-F7 80°; C3-C4-C10-O11 -20°; C4-C10-C12-F13 -49° | 6.98 |
| 5 | C1-C2-C3-C4 -178°; C3-C4-O5-C6 -78°; C4-O5-C6-F7 -167°; C3-C4-C10-O11 160°; C4-C10-C12-F13 -41° | 17.28 |